# Reaction thermochemistry, calculated (gas phase, 298.15 K, from a machine-learned potential, ±0.03 eV)

| reaction | type | heat of reaction (eV) |
| --- | --- | --- |
| C=Cc1cnoc1 + O[N+](=O)[O-] (nitric acid) → C=Cc1cnoc1[N+](=O)[O-] + O (water) | nitration of the aromatic ring with nitric acid | -0.921 |
| C=Cc1cnoc1 + Br (hydrogen bromide) → BrCCc1cnoc1 | addition of hydrogen bromide to the C=C bond | -0.608 |
| C=Cc1cnoc1 + O (water) → CC(O)c1cnoc1 | addition of water to the C=C bond | -0.382 |
| C=Cc1cnoc1 + BrBr (bromine) → BrCC(Br)c1cnoc1 | addition of bromine to the C=C bond | -1.082 |
| C=Cc1cnoc1 + Cl (hydrogen chloride) → ClCCc1cnoc1 | addition of hydrogen chloride to the C=C bond | -0.517 |
| C=Cc1cnoc1 + C=CC=C (1,3-butadiene) → C1=CCC(c2cnoc2)CC1 | Diels-Alder reaction with 1,3-butadiene | -1.623 |
| C=Cc1cnoc1 + ClCl (chlorine) → C=Cc1conc1Cl + Cl (hydrogen chloride) | chlorination of the aromatic ring | -1.115 |
| C=Cc1cnoc1 + O (water) → OCCc1cnoc1 | addition of water to the C=C bond | -0.300 |
| C=Cc1cnoc1OC + ClCl (chlorine) → C=Cc1c(Cl)noc1OC + Cl (hydrogen chloride) | chlorination of the aromatic ring | -1.188 |
| C=Cc1cnoc1OC + O (water) → COc1oncc1C(C)O | addition of water to the C=C bond | -0.383 |
| C=Cc1cnoc1OC + ClCl (chlorine) → C=Cc1cnoc1OCCl + Cl (hydrogen chloride) | chlorination of a saturated carbon | -1.219 |
| C=Cc1cnoc1OC + Cl (hydrogen chloride) → COc1oncc1CCCl | addition of hydrogen chloride to the C=C bond | -0.522 |
| C=Cc1cnoc1OC + Cl (hydrogen chloride) → COc1oncc1C(C)Cl | addition of hydrogen chloride to the C=C bond | -0.579 |
| C=Cc1cnoc1OC + O (water) → COc1oncc1CCO | addition of water to the C=C bond | -0.279 |
| C=Cc1cnoc1OC + Br (hydrogen bromide) → COc1oncc1C(C)Br | addition of hydrogen bromide to the C=C bond | -0.681 |